# Enthalpies of homolysis (calculated, gas phase, 298.15 K, machine-learned potential, ±0.5 kcal/mol)

## CC(=O)Oc1cnc(C2CC2)cn1

bond,radicals formed,enthalpy of homolysis (kcal/mol)
C-C,CC(=O)Oc1cn[c]cn1 + [CH]1CC1,112.6
C-H,CC(=O)Oc1cnc(C2[CH]C2)cn1 + hydrogen atom ([H]),110.7
C-H,CC(=O)Oc1cnc(C2CC2)[c]n1 + hydrogen atom ([H]),107.9
C-H,CC(=O)Oc1[c]nc(C2CC2)cn1 + hydrogen atom ([H]),107.8
C-H,CC(=O)Oc1cnc([C]2CC2)cn1 + hydrogen atom ([H]),101.0
C-H,[CH2]C(=O)Oc1cnc(C2CC2)cn1 + hydrogen atom ([H]),98.7
C-O,CC([O])=O + [c]1cnc(C2CC2)cn1,98.0
C-C,methyl radical ([CH3]) + O=[C]Oc1cnc(C2CC2)cn1,93.1
C-O,acetyl radical (C[C]=O) + [O]c1cnc(C2CC2)cn1,76.4

## CC(=O)Oc1cnc(C=O)cn1

bond,radicals formed,enthalpy of homolysis (kcal/mol)
C-H,CC(=O)Oc1cnc(C=O)[c]n1 + hydrogen atom ([H]),110.0
C-H,CC(=O)Oc1[c]nc(C=O)cn1 + hydrogen atom ([H]),108.7
C-H,[CH2]C(=O)Oc1cnc(C=O)cn1 + hydrogen atom ([H]),98.6
C-O,CC([O])=O + O=Cc1cn[c]cn1,98.2
C-C,CC(=O)Oc1cn[c]cn1 + formyl radical ([CH]=O),94.3
C-C,methyl radical ([CH3]) + O=[C]Oc1cnc(C=O)cn1,93.7
C-H,CC(=O)Oc1cnc([C]=O)cn1 + hydrogen atom ([H]),93.2
C-O,acetyl radical (C[C]=O) + [O]c1cnc(C=O)cn1,79.9

## CC(=O)Oc1cnc(Cl)cn1

bond,radicals formed,enthalpy of homolysis (kcal/mol)
C-H,CC(=O)Oc1cnc(Cl)[c]n1 + hydrogen atom ([H]),109.6
C-H,CC(=O)Oc1[c]nc(Cl)cn1 + hydrogen atom ([H]),109.1
C-H,[CH2]C(=O)Oc1cnc(Cl)cn1 + hydrogen atom ([H]),98.6
C-O,CC([O])=O + Clc1cn[c]cn1,98.3
C-C,methyl radical ([CH3]) + O=[C]Oc1cnc(Cl)cn1,93.8
C-Cl,CC(=O)Oc1cn[c]cn1 + chlorine atom ([Cl]),92.9
C-O,acetyl radical (C[C]=O) + [O]c1cnc(Cl)cn1,78.2

## CC(=O)Oc1cnc(F)cn1

bond,radicals formed,enthalpy of homolysis (kcal/mol)
C-F,CC(=O)Oc1cn[c]cn1 + fluorine atom ([F]),125.2
C-H,CC(=O)Oc1[c]nc(F)cn1 + hydrogen atom ([H]),109.6
C-H,CC(=O)Oc1cnc(F)[c]n1 + hydrogen atom ([H]),109.4
C-H,[CH2]C(=O)Oc1cnc(F)cn1 + hydrogen atom ([H]),98.6
C-O,CC([O])=O + Fc1cn[c]cn1,98.6
C-C,methyl radical ([CH3]) + O=[C]Oc1cnc(F)cn1,93.9
C-O,acetyl radical (C[C]=O) + [O]c1cnc(F)cn1,78.6

## CC(=O)Oc1cnc(N(C)C)cn1

bond,radicals formed,enthalpy of homolysis (kcal/mol)
C-H,CC(=O)Oc1[c]nc(N(C)C)cn1 + hydrogen atom ([H]),107.6
C-H,CC(=O)Oc1cnc(N(C)C)[c]n1 + hydrogen atom ([H]),105.1
C-H,[CH2]C(=O)Oc1cnc(N(C)C)cn1 + hydrogen atom ([H]),98.7
C-O,CC([O])=O + CN(C)c1cn[c]cn1,98.6
C-N,CC(=O)Oc1cn[c]cn1 + C[N]C,97.1
C-C,methyl radical ([CH3]) + CN(C)c1cnc(O[C]=O)cn1,93.1
C-H,[CH2]N(C)c1cnc(OC(C)=O)cn1 + hydrogen atom ([H]),91.1
C-N,C[N]c1cnc(OC(C)=O)cn1 + methyl radical ([CH3]),73.2
C-O,acetyl radical (C[C]=O) + CN(C)c1cnc([O])cn1,70.5